Computed bond dissociation enthalpy by substituent (isolated molecules, 298.15 K, ±2 kJ/mol):

substituent: molecule | product | bond dissociation enthalpy (kJ/mol)
- trifluoromethoxy: C=CC(OC(C)=N)OC(F)(F)F | C=CC([O])OC(F)(F)F + C[C]=N | 403
- 2-furyl: C=CC(OC(C)=N)c1ccco1 | C=CC([O])c1ccco1 + C[C]=N | 413
- chloro: C=CC(Cl)OC(C)=N | C=CC([O])Cl + C[C]=N | 405
- 4-chlorophenyl: C=CC(OC(C)=N)c1ccc(Cl)cc1 | C=CC([O])c1ccc(Cl)cc1 + C[C]=N | 415
- phenyl: C=CC(OC(C)=N)c1ccccc1 | C=CC([O])c1ccccc1 + C[C]=N | 413

- hydroxymethyl: OCc1ccc(C2CO2)o1 | OCc1c[c]c(C2CO2)o1 + [H] | 508
- hydroxy: Oc1ccc(C2CO2)o1 | Oc1c[c]c(C2CO2)o1 + [H] | 500
- mercapto: Sc1ccc(C2CO2)o1 | Sc1c[c]c(C2CO2)o1 + [H] | 502
- 2-thienyl: c1csc(-c2ccc(C3CO3)o2)c1 | [c]1cc(-c2cccs2)oc1C1CO1 + [H] | 506
- methylthio: CSc1ccc(C2CO2)o1 | CSc1c[c]c(C2CO2)o1 + [H] | 505

- phenyl: ON1CCOC(c2ccccc2)C1 | ON1[CH]C(c2ccccc2)OCC1 + [H] | 405
- methoxycarbonyl: COC(=O)C1CN(O)CCO1 | COC(=O)C1[CH]N(O)CCO1 + [H] | 404
- hydroxymethyl: OCC1CN(O)CCO1 | OCC1[CH]N(O)CCO1 + [H] | 406
- methoxy: COC1CN(O)CCO1 | COC1[CH]N(O)CCO1 + [H] | 400
- H: ON1CCOCC1 | ON1[CH]COCC1 + [H] | 403